**Conformers (computed, isolated molecules, atoms numbered as in the SMILES, hydrogens last, from a machine-learned potential, ±0.1 kcal/mol)**

**CC/C=N\C(=O)CC#N**

| conformer | shape | relative energy (kcal/mol) |
| --- | --- | --- |
| 1 | C1-C2-C3-N4 129°; C3-N4-C5-O6 81°; N4-C5-C7-C8 56° | 0.00 |
| 2 | C1-C2-C3-N4 -116°; C3-N4-C5-O6 82°; N4-C5-C7-C8 57° | 0.34 |
| 3 | C1-C2-C3-N4 106°; C3-N4-C5-O6 -65°; N4-C5-C7-C8 -174° | 1.96 |

**CC/C=N/C(=O)CC(C)=O**

| conformer | shape | relative energy (kcal/mol) |
| --- | --- | --- |
| 1 | C1-C2-C3-N4 1°; C3-N4-C5-O6 64°; N4-C5-C7-C8 74°; C5-C7-C8-C9 -172° | 0.00 |
| 2 | C1-C2-C3-N4 119°; C3-N4-C5-O6 -63°; N4-C5-C7-C8 -75°; C5-C7-C8-C9 179° | 0.56 |
| 3 | C1-C2-C3-N4 120°; C3-N4-C5-O6 63°; N4-C5-C7-C8 74°; C5-C7-C8-C9 -172° | 0.56 |
| 4 | C1-C2-C3-N4 1°; C3-N4-C5-O6 -53°; N4-C5-C7-C8 -34°; C5-C7-C8-C9 105° | 0.99 |

**CC/C=N/C(=O)CCN**

| conformer | shape | relative energy (kcal/mol) |
| --- | --- | --- |
| 1 | C1-C2-C3-N4 -1°; C3-N4-C5-O6 -54°; N4-C5-C7-C8 -175°; C5-C7-C8-N9 64°; C7-C8-N9-H20 -75° | 0.00 |
| 2 | C1-C2-C3-N4 -121°; C3-N4-C5-O6 -53°; N4-C5-C7-C8 -177°; C5-C7-C8-N9 64°; C7-C8-N9-H20 169° | 0.55 |
| 3 | C1-C2-C3-N4 -1°; C3-N4-C5-O6 -63°; N4-C5-C7-C8 -53°; C5-C7-C8-N9 -54°; C7-C8-N9-H20 -180° | 0.62 |
| 4 | C1-C2-C3-N4 0°; C3-N4-C5-O6 52°; N4-C5-C7-C8 -64°; C5-C7-C8-N9 77°; C7-C8-N9-H20 -62°; hydrogen bond N9-H···N4 2.28 Å | 1.66 |
| 5 | C1-C2-C3-N4 -1°; C3-N4-C5-O6 -50°; N4-C5-C7-C8 -178°; C5-C7-C8-N9 177°; C7-C8-N9-H20 -175° | 1.80 |